Distorted molecules: calculated positions (bohr) and forces (hartree/bohr, ±0.00018); atoms in the order of the SMILES, hydrogens last

**C=CC[C@H]1CC[C@@H](N(C)C)C1=O**

Energy above the relaxed shape: 0.4134 hartree

atom x y z Fx Fy Fz
C1 -4.334 1.937 5.841 0.0012 0.0657 0.0163
C2 -5.128 1.462 3.470 0.1335 -0.1396 0.0724
C3 -3.727 -0.879 1.940 0.0803 0.2548 0.0410
C4 -2.318 0.954 -0.360 -0.0934 -0.0747 -0.0332
C5 0.002 2.617 0.119 -0.2859 0.1623 -0.3867
C6 1.124 2.451 -2.660 0.0474 -0.0653 0.0822
C7 1.132 -0.722 -2.870 0.0369 0.1197 0.0325
N8 2.968 -1.831 -1.000 -0.2446 -0.0090 -0.0220
C9 2.740 -4.254 -1.762 0.3155 0.0321 0.0516
C10 5.080 -0.883 -0.625 0.2397 0.0399 0.0154
C11 -1.559 -1.161 -2.244 0.0405 -0.0038 0.0102
O12 -2.647 -2.983 -3.039 -0.0303 -0.0031 0.0021
H13 -2.530 1.245 6.686 -0.0240 -0.0050 -0.0066
H14 -5.104 3.854 6.859 0.0174 -0.0524 -0.0243
H15 -6.358 2.505 2.743 -0.1100 0.0805 -0.0686
H16 -2.048 -1.033 2.934 0.0217 -0.0357 0.0284
H17 -4.801 -2.098 1.284 -0.0919 -0.1226 -0.0611
H18 -4.156 1.557 -1.768 0.0496 0.0095 0.0450
H19 -0.846 4.851 0.113 0.0247 -0.0590 0.0148
H20 0.789 2.321 1.426 0.2136 -0.0808 0.3233
H21 0.354 3.474 -4.175 -0.0238 0.0084 -0.0127
H22 3.080 2.976 -2.447 0.0099 0.0054 -0.0103
H23 2.023 -0.729 -4.583 0.0077 -0.0320 -0.0603
H24 4.069 -5.131 -0.131 -0.0235 -0.0058 -0.0345
H25 3.756 -4.763 -3.401 0.0097 -0.0007 -0.0322
H26 1.361 -5.096 -1.569 -0.2612 -0.1338 0.0273
H27 5.201 0.962 0.104 -0.0077 0.0282 0.0047
H28 6.567 -1.907 0.805 -0.0457 0.0086 -0.0248
H29 6.369 -0.952 -2.392 -0.0070 0.0082 0.0102

**CC(C)(C)[C@H]1N[C@H]1CF**

Energy above the relaxed shape: 0.1955 hartree

atom x y z Fx Fy Fz
C1 -1.848 -3.052 -0.930 -0.0675 0.0178 -0.0003
C2 -1.341 -0.258 -0.694 -0.0433 0.0230 -0.0023
C3 -3.268 1.184 -2.644 0.0982 -0.0438 -0.0251
C4 -2.280 0.430 1.934 0.1357 0.1081 -0.0104
C5 1.463 0.592 -1.271 -0.1133 -0.1929 -0.0726
N6 2.132 2.720 -0.402 0.1539 0.1891 -0.0718
C7 3.813 0.496 0.095 -0.0689 0.0016 0.1479
C8 3.894 0.210 3.110 -0.1249 -0.0147 -0.0412
F9 3.263 -2.348 3.741 0.0140 0.0165 -0.0011
H10 -0.687 -3.823 0.430 0.0264 -0.0357 0.0212
H11 -4.026 -3.532 -0.362 0.0531 0.0138 -0.0137
H12 -1.626 -3.614 -2.843 0.0090 -0.0163 -0.0143
H13 -2.962 3.095 -2.657 0.0100 0.0535 0.0096
H14 -2.617 0.673 -4.643 -0.0197 -0.0034 0.0240
H15 -5.134 0.901 -2.251 -0.0484 -0.0194 0.0080
H16 -1.283 -0.450 3.421 0.0116 -0.0179 0.0145
H17 -4.079 0.286 2.203 -0.1115 -0.0088 0.0099
H18 -1.634 2.839 2.324 -0.0251 -0.0692 -0.0112
H19 1.829 -0.192 -3.195 -0.0033 0.0194 0.0032
H20 3.497 3.526 -2.275 -0.0571 -0.0029 0.0710
H21 5.393 -0.305 -0.553 0.0615 -0.0066 -0.0478
H22 5.635 0.632 3.713 0.0657 0.0119 0.0298
H23 2.266 1.414 4.125 0.0440 -0.0229 -0.0274